Computed heats of reaction (gas phase, 298.15 K, ±3 kJ/mol):

reaction: heat of reaction (kJ/mol) | ΔG (kJ/mol)
COC(=O)CCC(C)CO + chlorine, ClCl → COC(=O)CCC(C)C(O)Cl + hydrogen chloride, Cl: -142 | -139
O=C(C[N+](=O)[O-])Nc1cccc(CO)c1 + nitric acid, O[N+](=O)[O-] → O=C(C[N+](=O)[O-])Nc1cccc(CO)c1[N+](=O)[O-] + water, O: -107 | -97
CSC=CC(=O)OCCl + methane, C → CC=CSC + O=COCCl: 57 | 44
COC(=N)Cc1ccccc1 + chlorine, ClCl → COC(=N)Cc1ccc(Cl)cc1 + hydrogen chloride, Cl: -122 | -120